Computed geometry (gas phase, Å, at the energy minimum)

**CO[C@@H]1CN(P(C)C)C[C@]1(/C=N\O)C(C)C, C11H23N2O2P**

39
CO[C@@H]1CN(P(C)C)C[C@]1(/C=N\O)C(C)C
H -1.4640 -3.0729 -1.8781
H -1.3302 -0.8843 -1.6321
C 0.9091 -0.8271 0.5839
H -0.3474 2.8765 3.1934
H 1.1452 -3.4201 -3.6530
C 0.5169 0.6559 0.6486
C 1.6658 1.0776 2.8750
C 0.3570 1.1648 2.0939
C -0.8019 0.5968 -0.1482
H -0.1021 0.2673 -2.1763
P 0.9411 -2.7492 -1.3435
H -0.5759 -4.5967 -1.7329
H 1.9631 -0.9992 0.8006
H -3.7464 -0.3144 0.9372
C 1.0438 -2.4592 -3.1484
H -0.3675 0.4958 2.5600
H 0.1580 -1.9551 -3.5384
H -1.1530 2.6627 1.6388
H -1.1599 1.5709 -0.4722
H -1.0254 -3.7069 -0.2776
C -0.6944 -3.5982 -1.3101
N 0.6194 -1.1768 -0.8052
C 1.6092 1.4085 -0.0867
H 1.4985 1.3697 3.9115
C -0.4506 -0.3163 -1.3205
N 1.6246 2.4819 -0.7767
O 0.3673 3.0982 -0.9056
C -3.0806 0.1598 0.2216
H 2.6022 0.9767 -0.0208
H -3.2268 -0.3047 -0.7579
C -0.1971 2.5824 2.1545
H 2.0766 0.0684 2.8767
H 1.9240 -1.8584 -3.3709
H 0.5821 3.8607 -1.4471
H -3.3305 1.2224 0.1436
H 2.4171 1.7520 2.4608
H 0.4921 3.2923 1.6972
H 0.3069 -1.3879 1.3071
O -1.7664 -0.0139 0.6977

Rotational constants (GHz): 0.681, 0.325, 0.304

**CO[C@@H]1CN[C@@H]([C@H](N)OCS(N)(=O)=O)OC1, C7H17N3O5S**

33
CO[C@@H]1CN[C@@H]([C@H](N)OCS(N)(=O)=O)OC1
H -2.1439 -0.7384 0.3346
H 3.4211 4.0111 -3.0533
H 3.1272 3.8838 -1.3115
H -1.5167 -2.7589 0.1431
H 0.4725 -0.7050 -1.0646
C 0.9007 2.4137 -0.4001
H 0.0772 -3.3006 0.7463
C 1.5059 1.7686 -1.6437
S -1.5149 -3.1595 2.4600
H -1.4421 1.3950 -0.5285
H 0.8811 0.3465 -3.1401
H -2.0816 -0.2043 2.6296
H 1.6436 2.9554 0.1810
H -1.5101 -5.3755 2.6196
H -0.3159 1.5721 -2.7359
H 0.1202 3.1166 -0.7176
O -2.6992 -2.3776 2.6602
H -2.9813 -4.7838 2.0517
O 1.9312 2.7368 -2.5782
C 3.1722 3.3253 -2.2490
H 2.3501 1.1355 -1.3400
O 0.3570 1.4251 0.4564
C -0.6618 0.6927 -0.2143
H -0.8600 0.8931 2.3702
N -1.9770 -4.6830 2.0528
O -0.5100 -3.2519 3.4673
O -0.2794 -1.3254 0.9997
C -0.7567 -2.6214 0.9175
C -1.2677 -0.2741 0.7884
N -0.1916 -0.0054 -1.3762
H 3.9545 2.5653 -2.1691
N -1.6509 0.4172 1.9609
C 0.4463 0.9109 -2.3175

Rotational constants (GHz): 1.423, 0.181, 0.176

**CO[C@@H]1CN[C@@H](Cc2ccccc2)[C@@H](NOC(F)(F)F)[C@H](C)C1, C16H23F3N2O2**

46
CO[C@@H]1CN[C@@H](Cc2ccccc2)[C@@H](NOC(F)(F)F)[C@H](C)C1
H -0.3371 -2.8405 2.6168
H 2.2555 -0.4707 -0.6464
H -1.4964 0.7926 2.9868
C 0.9529 0.3228 -2.7178
H -0.5867 -3.1105 0.8919
H 0.1465 2.1707 -1.9943
C 3.1589 0.2091 1.9210
H -3.7749 2.6798 2.7974
C -0.2728 -1.0385 1.4201
C -0.1888 0.7388 -0.4663
H 3.0881 0.4490 -2.5533
F 3.4911 1.3181 2.5649
H -1.9043 2.7490 1.6074
F 4.2532 -0.3037 1.3657
O 2.2302 0.5610 1.0016
C 2.2582 -0.0206 -3.0692
H -0.6782 -1.6342 -4.9694
H 0.2913 1.8712 1.1783
H 0.2289 -0.4992 2.2283
C -0.0985 -0.2694 -3.4231
H 3.5324 -1.1961 -4.3339
C -1.7702 -0.7310 1.5198
H 0.1986 -1.3563 -0.6483
C 0.6765 1.3009 -1.6053
C 0.1489 -1.1881 -4.4350
C 1.4570 -1.5336 -4.7635
C 2.5124 -0.9429 -4.0812
N 1.8299 -0.6261 0.2626
C -1.7678 1.7947 1.0976
F 2.7090 -0.6732 2.8067
N -0.4479 1.8010 0.4938
H -1.1600 0.4836 -0.8978
H -4.8692 1.5147 3.5576
C -2.0822 0.6528 2.0652
H 1.0360 -2.7658 1.5066
H -2.5082 1.7552 0.2941
H 1.6154 1.6725 -1.1907
H -3.2116 1.6985 4.1684
H -1.1203 -0.0042 -3.1817
C -0.0197 -2.5294 1.6221
O -3.4631 0.6550 2.3969
H -2.2230 -1.4404 2.2137
C -3.8375 1.6975 3.2704
H -2.2740 -0.8791 0.5602
H 1.6492 -2.2526 -5.5468
C 0.3723 -0.5820 0.1081

Rotational constants (GHz): 0.278, 0.194, 0.137